**Enthalpies of homolysis (calculated, isolated molecules, 298.15 K, ±0.5 kcal/mol)**

COC(=O)C(C)(C)CC(C)C

bond: radicals formed; enthalpy of homolysis (kcal/mol)
C-C: COC(=O)[C](C)C + [CH2]C(C)C; 78.8
C-C: COC(=O)[C](C)CC(C)C + methyl radical, [CH3]; 78.9
C-O: methyl radical, [CH3] + CC(C)CC(C)(C)C([O])=O; 86.6
C-C: C[CH]CC(C)(C)C(=O)OC + methyl radical, [CH3]; 87.1
C-C: [CH2]C(C)(C)C(=O)OC + isopropyl radical, C[CH]C; 87.5
C-C: CO[C]=O + C[C](C)CC(C)C; 89.7
C-H: COC(=O)C(C)(C)C[C](C)C + hydrogen atom, [H]; 96.2
C-H: [CH2]OC(=O)C(C)(C)CC(C)C + hydrogen atom, [H]; 99.2
C-H: COC(=O)C(C)(C)[CH]C(C)C + hydrogen atom, [H]; 99.2
C-O: methoxy radical, C[O] + CC(C)CC(C)(C)[C]=O; 99.6
C-H: [CH2]C(C)CC(C)(C)C(=O)OC + hydrogen atom, [H]; 101.8
C-H: [CH2]C(C)(CC(C)C)C(=O)OC + hydrogen atom, [H]; 102.4

O=C(O)CC1CCC=C1CO

C-C: [CH2]C(=O)O + OCC1=CCC[CH]1; 73.7
C-O: [CH2]C1=CCCC1CC(=O)O + hydroxyl radical, [OH]; 80.8
C-H: O=C(O)CC1CCC=C1[CH]O + hydrogen atom, [H]; 82.4
C-H: O=C(O)CC1C[CH]C=C1CO + hydrogen atom, [H]; 85.6
C-H: O=C(O)C[C]1CCC=C1CO + hydrogen atom, [H]; 85.7
C-H: O=C(O)[CH]C1CCC=C1CO + hydrogen atom, [H]; 93.2
C-C: O=[C]O + [CH2]C1CCC=C1CO; 95.0
C-H: O=C(O)CC1[CH]CC=C1CO + hydrogen atom, [H]; 97.0
C-C: O=C(O)CC1[C]=CCC1 + [CH2]O; 103.3
O-H: [O]CC1=CCCC1CC(=O)O + hydrogen atom, [H]; 106.1
O-H: [O]C(=O)CC1CCC=C1CO + hydrogen atom, [H]; 109.9
C-O: O=[C]CC1CCC=C1CO + hydroxyl radical, [OH]; 110.6
C-H: O=C(O)CC1CC[C]=C1CO + hydrogen atom, [H]; 114.1

C#Cc1ccnc(F)c1

C-H: C#Cc1c[c]nc(F)c1 + hydrogen atom, [H]; 109.1
C-H: C#Cc1[c]cnc(F)c1 + hydrogen atom, [H]; 116.0
C-H: C#Cc1[c]c(F)ncc1 + hydrogen atom, [H]; 116.3
C-F: C#Cc1c[c]ncc1 + fluorine atom, [F]; 126.2
C-H: [C]#Cc1ccnc(F)c1 + hydrogen atom, [H]; 134.1
C-C: [C]#C + Fc1c[c]ccn1; 138.8

CC(=O)NC(O)C(=O)OCC=O

C-H: CC(=O)N[C](O)C(=O)OCC=O + hydrogen atom, [H]; 78.6
C-C: [CH2]OC(=O)C(O)NC(C)=O + formyl radical, [CH]=O; 80.6
C-O: CC(=O)N[CH]C(=O)OCC=O + hydroxyl radical, [OH]; 81.2
C-O: CC(=O)NC(O)C([O])=O + [CH2]C=O; 81.2
C-N: CC([NH])=O + O=CCOC(=O)[CH]O; 83.1
C-C: CC(=O)N[CH]O + O=[C]OCC=O; 86.1
C-H: CC(=O)NC(O)C(=O)O[CH]C=O + hydrogen atom, [H]; 89.6
C-H: CC(=O)NC(O)C(=O)OC[C]=O + hydrogen atom, [H]; 89.9
C-C: methyl radical, [CH3] + O=[C]NC(O)C(=O)OCC=O; 90.0
C-N: acetyl radical, C[C]=O + [NH]C(O)C(=O)OCC=O; 96.9
C-H: [CH2]C(=O)NC(O)C(=O)OCC=O + hydrogen atom, [H]; 98.5
C-O: CC(=O)NC(O)[C]=O + [O]CC=O; 101.0
O-H: CC(=O)NC([O])C(=O)OCC=O + hydrogen atom, [H]; 109.4
N-H: CC(=O)[N]C(O)C(=O)OCC=O + hydrogen atom, [H]; 109.8